Calculated enthalpies of homolysis (gas phase, 298.15 K, from a machine-learned potential, ±0.4 kcal/mol)

C=CC=CC=CBr

| bond | radicals formed | enthalpy of homolysis (kcal/mol) |
| --- | --- | --- |
| C-C | vinyl radical, [CH]=C + [CH]=CC=CBr | 117.7 |
| C-C | [CH]=CC=C + [CH]=CBr | 117.5 |
| C-H | [CH]=CC=CC=CBr + hydrogen atom, [H] | 111.9 |
| C-H | C=CC=CC=[C]Br + hydrogen atom, [H] | 109.4 |
| C-H | C=C[C]=CC=CBr + hydrogen atom, [H] | 103.8 |
| C-H | C=CC=[C]C=CBr + hydrogen atom, [H] | 103.0 |
| C-H | C=CC=C[C]=CBr + hydrogen atom, [H] | 97.5 |
| C-H | C=[C]C=CC=CBr + hydrogen atom, [H] | 96.3 |
| C-Br | [CH]=CC=CC=C + bromine atom, [Br] | 81.5 |

C=CC=CC=CC

| bond | radicals formed | enthalpy of homolysis (kcal/mol) |
| --- | --- | --- |
| C-C | [CH]=CC=C + [CH]=CC | 118.3 |
| C-C | vinyl radical, [CH]=C + [CH]=CC=CC | 117.5 |
| C-H | [CH]=CC=CC=CC + hydrogen atom, [H] | 111.8 |
| C-H | C=CC=CC=[C]C + hydrogen atom, [H] | 108.9 |
| C-H | C=C[C]=CC=CC + hydrogen atom, [H] | 103.8 |
| C-H | C=CC=[C]C=CC + hydrogen atom, [H] | 103.3 |
| C-C | [CH]=CC=CC=C + methyl radical, [CH3] | 102.6 |
| C-H | C=CC=C[C]=CC + hydrogen atom, [H] | 97.3 |
| C-H | C=[C]C=CC=CC + hydrogen atom, [H] | 96.3 |
| C-H | [CH2]C=CC=CC=C + hydrogen atom, [H] | 79.3 |

C=CC=CC=CCCl

| bond | radicals formed | enthalpy of homolysis (kcal/mol) |
| --- | --- | --- |
| C-C | [CH]=CC=C + [CH]=CCCl | 119.0 |
| C-C | vinyl radical, [CH]=C + [CH]=CC=CCCl | 117.7 |
| C-H | [CH]=CC=CC=CCCl + hydrogen atom, [H] | 111.9 |
| C-H | C=CC=CC=[C]CCl + hydrogen atom, [H] | 109.4 |
| C-H | C=C[C]=CC=CCCl + hydrogen atom, [H] | 103.8 |
| C-H | C=CC=[C]C=CCCl + hydrogen atom, [H] | 103.0 |
| C-C | [CH]=CC=CC=C + [CH2]Cl | 100.4 |
| C-H | C=CC=C[C]=CCCl + hydrogen atom, [H] | 97.4 |
| C-H | C=[C]C=CC=CCCl + hydrogen atom, [H] | 96.0 |
| C-H | C=CC=CC=C[CH]Cl + hydrogen atom, [H] | 76.6 |
| C-Cl | [CH2]C=CC=CC=C + chlorine atom, [Cl] | 61.5 |

C=CC=CC=CCN

| bond | radicals formed | enthalpy of homolysis (kcal/mol) |
| --- | --- | --- |
| C-C | [CH]=CC=C + [CH]=CCN | 118.3 |
| C-C | vinyl radical, [CH]=C + [CH]=CC=CCN | 117.5 |
| C-H | [CH]=CC=CC=CCN + hydrogen atom, [H] | 111.8 |
| C-H | C=CC=CC=[C]CN + hydrogen atom, [H] | 109.4 |
| C-H | C=CC=[C]C=CCN + hydrogen atom, [H] | 103.9 |
| C-H | C=C[C]=CC=CCN + hydrogen atom, [H] | 103.7 |
| N-H | C=CC=CC=CC[NH] + hydrogen atom, [H] | 100.2 |
| C-H | C=CC=C[C]=CCN + hydrogen atom, [H] | 97.9 |
| C-H | C=[C]C=CC=CCN + hydrogen atom, [H] | 96.3 |
| C-C | [CH]=CC=CC=C + [CH2]N | 94.5 |
| C-H | C=CC=CC=C[CH]N + hydrogen atom, [H] | 70.4 |
| C-N | [CH2]C=CC=CC=C + amino radical, [NH2] | 62.8 |